Computed bond strengths (gas phase, 298.15 K, ±2 kJ/mol):

C#CC1CCCC(O)C1

bond	radicals formed	bond dissociation enthalpy (kJ/mol)
C-C	[C]#C + OC1C[CH]CCC1	519
C-O	C#CC1C[CH]CCC1 + [OH]	400
C-H	[C]#CC1CCCC(O)C1 + [H]	557
C-H	C#C[C]1CCCC(O)C1 + [H]	364
C-H	C#CC1[CH]CCC(O)C1 + [H]	420
C-H	C#CC1C[CH]CC(O)C1 + [H]	414
C-H	C#CC1CC[CH]C(O)C1 + [H]	418
C-H	C#CC1CCC[C](O)C1 + [H]	394
O-H	C#CC1CCCC([O])C1 + [H]	444
C-H	C#CC1[CH]C(O)CCC1 + [H]	423

C=CC1CCCC(F)C1

bond	radicals formed	bond dissociation enthalpy (kJ/mol)
C-C	[CH]=C + FC1C[CH]CCC1	417
C-F	C=CC1C[CH]CCC1 + [F]	482
C-H	[CH]=CC1CCCC(F)C1 + [H]	465
C-H	C=[C]C1CCCC(F)C1 + [H]	451
C-H	C=C[C]1CCCC(F)C1 + [H]	350
C-H	C=CC1[CH]CCC(F)C1 + [H]	417
C-H	C=CC1C[CH]CC(F)C1 + [H]	416
C-H	C=CC1CC[CH]C(F)C1 + [H]	420
C-H	C=CC1CCC[C](F)C1 + [H]	411
C-H	C=CC1[CH]C(F)CCC1 + [H]	421

C=CC1CCCC(N)C1

bond	radicals formed	bond dissociation enthalpy (kJ/mol)
C-C	[CH]=C + NC1C[CH]CCC1	417
C-N	C=CC1C[CH]CCC1 + [NH2]	362
C-H	[CH]=CC1CCCC(N)C1 + [H]	464
C-H	C=[C]C1CCCC(N)C1 + [H]	451
C-H	C=C[C]1CCCC(N)C1 + [H]	350
C-H	C=CC1[CH]CCC(N)C1 + [H]	417
C-H	C=CC1C[CH]CC(N)C1 + [H]	414
C-H	C=CC1CC[CH]C(N)C1 + [H]	418
C-H	C=CC1CCC[C](N)C1 + [H]	381
N-H	C=CC1CCCC([NH])C1 + [H]	421
C-H	C=CC1[CH]C(N)CCC1 + [H]	419

C=CC1CCCC(S)C1

bond	radicals formed	bond dissociation enthalpy (kJ/mol)
C-C	[CH]=C + SC1C[CH]CCC1	417
C-S	C=CC1C[CH]CCC1 + [SH]	313
C-H	[CH]=CC1CCCC(S)C1 + [H]	466
C-H	C=[C]C1CCCC(S)C1 + [H]	452
C-H	C=C[C]1CCCC(S)C1 + [H]	351
C-H	C=CC1[CH]CCC(S)C1 + [H]	417
C-H	C=CC1C[CH]CC(S)C1 + [H]	414
C-H	C=CC1CC[CH]C(S)C1 + [H]	413
C-H	C=CC1CCC[C](S)C1 + [H]	390
S-H	C=CC1CCCC([S])C1 + [H]	367
C-H	C=CC1[CH]C(S)CCC1 + [H]	415

CC1CCCC(C=O)C1

bond	radicals formed	bond dissociation enthalpy (kJ/mol)
C-C	[CH3] + O=CC1C[CH]CCC1	374
C-C	CC1C[CH]CCC1 + [CH]=O	347
C-H	[CH2]C1CCCC(C=O)C1 + [H]	427
C-H	C[C]1CCCC(C=O)C1 + [H]	407
C-H	CC1[CH]CCC(C=O)C1 + [H]	416
C-H	CC1C[CH]CC(C=O)C1 + [H]	415
C-H	CC1CC[CH]C(C=O)C1 + [H]	416
C-H	CC1CCC[C](C=O)C1 + [H]	362
C-H	CC1CCCC([C]=O)C1 + [H]	373
C-H	CC1[CH]C(C=O)CCC1 + [H]	417

CC1CCCC(CN)C1

bond	radicals formed	bond dissociation enthalpy (kJ/mol)
C-C	[CH3] + NCC1C[CH]CCC1	373
C-C	CC1C[CH]CCC1 + [CH2]N	341
C-N	[CH2]C1CCCC(C)C1 + [NH2]	359
C-H	[CH2]C1CCCC(CN)C1 + [H]	427
C-H	C[C]1CCCC(CN)C1 + [H]	407
C-H	CC1[CH]CCC(CN)C1 + [H]	416
C-H	CC1C[CH]CC(CN)C1 + [H]	414
C-H	CC1CC[CH]C(CN)C1 + [H]	414
C-H	CC1CCC[C](CN)C1 + [H]	408
C-H	CC1CCCC([CH]N)C1 + [H]	386
N-H	CC1CCCC(C[NH])C1 + [H]	414
C-H	CC1[CH]C(CN)CCC1 + [H]	415

CC1CCCC(CO)C1

bond	radicals formed	bond dissociation enthalpy (kJ/mol)
C-C	[CH3] + OCC1C[CH]CCC1	373
C-C	CC1C[CH]CCC1 + [CH2]O	359
C-O	[CH2]C1CCCC(C)C1 + [OH]	395
C-H	[CH2]C1CCCC(CO)C1 + [H]	425
C-H	C[C]1CCCC(CO)C1 + [H]	407
C-H	CC1[CH]CCC(CO)C1 + [H]	416
C-H	CC1C[CH]CC(CO)C1 + [H]	414
C-H	CC1CC[CH]C(CO)C1 + [H]	415
C-H	CC1CCC[C](CO)C1 + [H]	408
C-H	CC1CCCC([CH]O)C1 + [H]	398
O-H	CC1CCCC(C[O])C1 + [H]	436
C-H	CC1[CH]C(CO)CCC1 + [H]	416

CCC1CCCC(N)C1

bond	radicals formed	bond dissociation enthalpy (kJ/mol)
C-C	[CH3] + [CH2]C1CCCC(N)C1	373
C-C	[CH2]C + NC1C[CH]CCC1	367
C-N	CCC1C[CH]CCC1 + [NH2]	362
C-H	[CH2]CC1CCCC(N)C1 + [H]	424
C-H	C[CH]C1CCCC(N)C1 + [H]	413
C-H	CC[C]1CCCC(N)C1 + [H]	407
C-H	CCC1[CH]CCC(N)C1 + [H]	415
C-H	CCC1C[CH]CC(N)C1 + [H]	414
C-H	CCC1CC[CH]C(N)C1 + [H]	417
C-H	CCC1CCC[C](N)C1 + [H]	381
N-H	CCC1CCCC([NH])C1 + [H]	420
C-H	CCC1[CH]C(N)CCC1 + [H]	417